## Geometry, calculated (gas phase, Å, at the energy minimum)

35
C10H19N3O2S
H 0.4682 2.3753 -2.8109
C 1.3083 2.1689 -2.1450
H 3.4096 0.0848 -3.4697
H 0.4590 -0.0628 2.4126
C 2.5783 1.9015 -2.9528
H -2.0817 -1.3279 -0.0629
H -1.8947 0.6967 2.2110
O 0.1416 2.1052 0.8832
S -0.9199 1.3668 0.2740
H -0.0078 -2.3736 3.3164
H -1.2322 -1.2193 3.8282
H 0.1930 -1.2431 1.1283
H -1.4682 -3.1884 1.5107
C 2.2102 0.1928 -0.7623
H 2.6332 2.5016 -3.8585
N -0.2858 0.5281 -1.0046
N 2.4918 0.4714 -3.2937
H -0.9617 0.5309 -1.7591
H 1.9691 -0.5264 0.0046
C -1.4444 0.1024 1.4086
H 1.4341 -1.1618 -2.3721
C -0.2847 -0.7163 1.9589
H 1.4141 3.0014 -1.4526
C -0.8199 -1.7386 2.9583
H -3.3560 -0.2151 0.4404
C 1.8440 -0.1812 -2.1819
H -3.5284 -1.3649 2.4658
H -2.3354 -3.2873 3.0351
C -1.9089 -2.5911 2.3141
N -2.9962 -1.8132 1.7301
C 1.0461 0.8497 -1.4460
O -2.1082 2.0211 -0.1862
C -2.5154 -0.8073 0.7950
H 3.4581 2.1306 -2.3443
H 3.0908 0.7888 -0.5728
SMILES: O=S(=O)(N[C@]12CCN[C@H]1C2)[C@@H]1CCCNC1

22
C7H11N3O
C 0.3016 0.2574 1.3223
H 2.4880 0.1409 1.0505
H -1.7079 0.8039 -1.3252
C 0.6521 -0.4356 -1.7260
H 1.4103 -1.5634 -0.0688
C 1.6223 0.5605 1.5254
C 1.5660 1.5624 2.5218
H -2.0923 -1.3253 -0.2829
C 0.2756 -0.8065 -2.9487
H -1.9609 1.5657 0.1068
C 0.4496 -1.2879 -0.5058
H 0.4368 -0.1724 -3.8081
O -0.4750 1.0204 2.1068
N -2.1722 0.7367 -0.4308
N 0.3498 1.8642 2.8895
C -1.7733 -0.4511 0.2811
H -2.2827 -0.4596 1.2406
N -0.3407 -0.6468 0.5346
H 2.3835 2.0860 2.9898
H -0.0537 -2.2141 -0.7845
H 1.1233 0.5285 -1.5688
H -0.2001 -1.7638 -3.1197
SMILES: C=CCN(CN)c1ccno1

33
C9H16F3NO3S
H -2.3436 0.4309 0.1673
C -1.0186 1.3384 1.7227
H -2.4427 -1.5812 -0.8720
H -1.0448 -2.6292 -1.2803
H 1.0447 1.7526 -0.8753
C 0.8851 -0.3876 -0.5981
F -0.2733 3.0644 -2.5219
O -0.0205 0.8556 -2.4292
O 0.1388 -2.7212 1.2186
H 2.1671 -1.6283 0.6348
H 2.9588 -0.9413 -0.7839
C 1.0596 0.8386 -1.4709
H 1.0670 0.7994 3.5354
F 1.0649 2.1186 -3.9065
C -0.1926 -0.1759 0.4833
H 1.9995 0.7805 -2.0167
C 0.7616 -0.0092 2.8721
C -0.0646 1.9357 -3.2147
H -2.3213 -3.2218 -0.1854
F -1.0594 1.7898 -4.0713
H 0.0158 -0.6231 3.3846
C -1.7621 -2.3490 -0.5163
C -1.3512 0.8478 0.3059
C 2.2409 -0.7429 0.0110
H 2.6133 0.0866 0.6110
H 1.6306 -0.6238 2.6567
N 0.2498 0.5927 1.6511
H -1.1525 1.5790 -0.4678
S -0.9203 -1.7888 0.9414
H -0.8856 2.4110 1.8580
O -1.9204 -1.5429 1.9448
H 0.5789 -1.1981 -1.2629
H -1.7031 0.9427 2.4746
SMILES: C[C@H](COC(F)(F)F)[C@]1(S(C)(=O)=O)CCN1C

29
C12H10N4O3
O -1.0333 -0.2563 3.0422
O -1.5278 4.0780 1.6626
C 0.8212 -0.4363 -2.0653
O -2.2442 2.1589 2.3728
H 2.1435 -0.9867 1.0386
C 1.9790 -0.3433 0.1750
C 0.1568 -1.1721 -3.0321
N 0.3777 -3.1766 -1.7273
C -0.6832 -0.3316 1.6847
H 1.3354 -2.9903 0.0819
C 1.0120 -2.4522 -0.8031
C -2.7470 -0.8122 0.0518
C 1.2637 -1.0901 -0.9184
H 2.9434 0.0316 -0.1593
H -0.0001 -1.1775 1.6080
C -0.2549 2.2526 1.2534
C 0.0512 0.8990 1.2125
H 0.9235 3.9805 0.4678
H -3.5712 -1.0047 -0.5897
N 1.7129 2.0570 0.2122
N 1.2429 0.8425 0.5883
N -1.4163 2.8707 1.8008
H -0.2050 -0.7074 -3.9374
C -1.8245 -0.5951 0.7951
H 0.9898 0.6262 -2.1876
H -1.6539 0.4803 3.1210
C 0.8031 2.9239 0.6239
C -0.0391 -2.5340 -2.8180
H -0.5558 -3.1349 -3.5548
SMILES: C#C[C@H](O)c1c([N+](=O)[O-])cnn1Cc1cccnc1

31
C7H15FN2O3S3
H -0.0152 1.4700 -1.8608
S -0.2501 -0.9172 1.7177
H 3.4356 2.1195 -1.7306
H -2.9351 -0.8728 2.8921
H 4.4406 0.6805 -1.9993
H 2.0101 0.2084 -2.4656
O 3.2346 -1.3779 0.3950
H 0.8862 -2.2396 -0.1964
S -2.5390 -0.8963 -0.0646
C 2.4007 0.2810 -1.4478
H -4.6291 0.1305 0.5515
H 1.4543 -3.0409 -1.5860
C -3.9644 -0.5975 1.0139
H -4.4972 -1.5335 1.1646
C -0.7553 1.2829 0.1211
C -3.3566 -0.0545 2.3099
H 0.6149 0.0117 2.1547
H 4.0038 1.1650 -0.3487
H -4.0914 0.4682 2.9186
C 3.6596 1.1147 -1.3793
F -1.7421 2.1156 -0.4022
C -1.4525 0.2181 0.9612
N 1.3600 -2.1667 -1.0897
H -0.1826 -0.2229 -1.3416
O 1.4489 0.8036 -0.5594
S 2.8098 -1.4121 -0.9679
O 3.6434 -1.9584 -1.9941
C 0.1066 0.7788 -1.0230
N -2.2805 0.8569 1.9497
H -2.6794 1.6886 1.5261
H -0.1385 1.8962 0.7807
SMILES: C[C@H](OC[C@@H](F)[C@@]1(S)NCCS1)S(N)(=O)=O

46
C15H26N4O
H -0.7137 -1.0148 1.0327
H 1.9213 -1.3526 -0.4406
C -0.1766 2.2926 -3.1654
C 0.9490 -0.8758 -0.3116
C -1.3427 1.1773 -1.1747
N -0.4392 -4.8333 1.3346
C -0.2041 1.3859 -0.1538
H 2.7667 -0.3509 3.1210
H 2.5995 -2.0275 2.5565
H -2.2806 2.2462 -2.8014
H -4.2234 1.9987 0.6360
H 1.9376 2.4815 -3.3287
H -0.8077 -0.7631 3.2702
C 1.0824 0.6372 -0.4961
H 2.9214 -0.7255 1.4057
H -0.2572 3.1719 -3.8076
C -0.7790 -3.5570 1.3397
H -1.3946 3.2619 -1.6788
C 1.5868 0.9086 -1.9247
H 1.2028 0.1312 -2.5928
H 0.6538 -0.4099 4.1994
H 0.3094 -1.2871 -1.0965
H 1.3278 3.0647 -1.8015
C -1.3657 2.3040 -2.2059
C 0.2464 -1.0138 3.3906
N 0.2786 -2.7797 1.0540
C 0.8832 -4.7751 1.0338
C 2.3870 -0.9805 2.3174
O -2.9631 -0.0766 0.0199
H -1.7595 -3.1525 1.5267
C 1.2196 2.2624 -2.5365
H -0.2654 1.4235 -3.8244
H 2.6718 0.7878 -1.9272
H -3.8068 2.7181 -0.9385
H -1.2009 0.2183 -1.6793
H 0.3216 -2.0709 3.6800
N 0.9637 -0.7125 2.1641
C 0.3378 -1.3091 1.0127
H 1.5067 -5.6470 0.9437
C -3.4101 2.2570 -0.0343
H 0.0077 2.4547 -0.0832
H -0.5157 1.0810 0.8463
H 1.8336 0.9983 0.2106
N 1.3692 -3.5580 0.8536
C -2.6258 1.0195 -0.3824
H -2.7537 2.9908 0.4365
SMILES: CC(=O)[C@H]1CCCC[C@H](C[C@H](N(C)C)n2cncn2)C1